Enthalpies of isomers (calculated, isolated molecules, 298.15 K)

C10H12S (±0.5 kcal/mol):

isomer,ΔH relative to the lowest isomer listed (kcal/mol)
S[C@H](c1ccccc1)C1CC1,10.5
C=C[C@H](SC)c1ccccc1,6.1
C=CCSCc1ccccc1,5.0
C=C(C)[C@H](S)c1ccccc1,2.1
C/C=C/c1cccc(SC)c1,0.8
CC/C=C/c1cccc(S)c1,0.0

C9H14N4S2 (±0.7 kcal/mol):

isomer,ΔH relative to the lowest isomer listed (kcal/mol)
C1N[C@H]2SCc3n[nH]nc3CC[C@@H]2CS1,1.5
CC(C)(CN)c1nsc(/C=N/[C@H]2CS2)n1,0.0

C10H21NOSi (±0.2 kcal/mol):

isomer,ΔH relative to the lowest isomer listed (kcal/mol)
CCO[C@H]1C[C@@H]2N[C@]2([Si](C)(C)C)C1,0.8
CCO[C@H]1C[C@H]2N[C@@]2([Si](C)(C)C)C1,0.0

C12H14N4O3 (±0.3 kcal/mol):

isomer,ΔH relative to the lowest isomer listed (kcal/mol)
CCc1c(CO)oc(/C=N\c2ccnnn2)c1CO,4.9
CCc1c(CO)oc(/C=N/c2ccnnn2)c1CO,0.0

C11H20S (±0.2 kcal/mol):

isomer,ΔH relative to the lowest isomer listed (kcal/mol)
C=C[C@H](CC)S/C=C\C(C)(C)C,2.0
C=C[C@H](CC)S/C=C/C(C)(C)C,0.0

C8H12OSi (±0.2 kcal/mol):

isomer,ΔH relative to the lowest isomer listed (kcal/mol)
[SiH3][C@@H]1C=C[C@@H]([C@H]2CO2)C=C1,0.3
[SiH3][C@@H]1C=C[C@H]([C@H]2CO2)C=C1,0.0